Computed bonds broken and formed (isolated molecules, 298.15 K, bond dissociation enthalpies in kJ/mol, ±2 kJ/mol)

COC(=O)C1CNC(=O)C1 + [H][H] -> COC=O + O=C1CCCN1: ΔH -12 kJ/mol
  broken: C-C in COC(=O)C1CNC(=O)C1 379, H-H in [H][H] 435
  formed: C-H in COC=O 416, C-H in O=C1CCCN1 410